**Isomers (calculated, isolated molecules, 298.15 K, ±1 kJ/mol)**

**C9H14N2O2**

isomer,ΔH relative to the lowest isomer listed (kJ/mol)
CC(=O)O/N=C/C=C\N1CCCC1,19.9
CC(=O)O/N=C\C=C\N1CCCC1,0.0
CC(=O)O/N=C\C=C/N1CCCC1,19.6
CC(=O)O/N=C/C=C/N1CCCC1,4.1

**C11H14N2O2**

isomer,ΔH relative to the lowest isomer listed (kJ/mol)
NC[C@H]1CC[C@H]1c1ccc([N+](=O)[O-])cc1,5.4
NC[C@H]1CC[C@@H]1c1ccc([N+](=O)[O-])cc1,0.0

**C5H11ClN2S**

isomer,ΔH relative to the lowest isomer listed (kJ/mol)
NC[C@H](Cl)[C@@H]1CNSC1,0.4
NC[C@H](Cl)[C@H]1CNSC1,0.0

**C7H16ClN3O2**

isomer,ΔH relative to the lowest isomer listed (kJ/mol)
CO[C@]1(Cl)NC[C@H](NO)[C@H]1N(C)C,18.1
CO[C@]1(Cl)NC[C@H](NO)[C@@H]1N(C)C,14.9
CO[C@]1(Cl)NC[C@@H](NO)[C@H]1N(C)C,15.2
CO[C@]1(Cl)NC[C@@H](NO)[C@@H]1N(C)C,0.0

**C12H10O**

isomer,ΔH relative to the lowest isomer listed (kJ/mol)
C#CC/C=C/c1cccc(C=O)c1,0.0
C#CC/C=C\c1cccc(C=O)c1,7.5

**C8H18N2**

isomer,ΔH relative to the lowest isomer listed (kJ/mol)
CN(C)[C@@H]1CC[C@H](N)CC1,2.8
CN(C)[C@@H]1CC[C@@H](N)CC1,0.0